**Acidities, computed (gas phase, 298.15 K, from a machine-learned potential, ±0.02 eV)**

O=CC1COC(C=O)C1:

| ion formed | atom | deprotonation enthalpy (eV) |
| --- | --- | --- |
| O=C[C-]1COC(C=O)C1 | C | 15.269 |
| O=C[C-]1CC(C=O)CO1 | C | 15.529 |

O=CC1COC(CO)C1:

| ion formed | atom | deprotonation enthalpy (eV) |
| --- | --- | --- |
| O=C[C-]1COC(CO)C1 | C | 15.424 |
| O=CC1COC(C[O-])C1 | O | 15.905 |

O=CC1COC(Cc2ccccc2)C1:

| ion formed | atom | deprotonation enthalpy (eV) |
| --- | --- | --- |
| O=C[C-]1COC(Cc2ccccc2)C1 | C | 15.397 |

O=CC1COC(O)C1:

| ion formed | atom | deprotonation enthalpy (eV) |
| --- | --- | --- |
| O=C[C-]1COC(O)C1 | C | 15.391 |
| O=CC1COC([O-])C1 | O | 15.473 |

O=CC1COC(S)C1:

| ion formed | atom | deprotonation enthalpy (eV) |
| --- | --- | --- |
| O=CC1COC([S-])C1 | S | 14.843 |
| O=C[C-]1COC(S)C1 | C | 15.333 |

O=CC1COC(c2ccccc2)C1:

| ion formed | atom | deprotonation enthalpy (eV) |
| --- | --- | --- |
| O=C[C-]1COC(c2ccccc2)C1 | C | 15.425 |